Electron affinities of radicals, computed (gas phase, 298.15 K, from a machine-learned potential, ±2 kJ/mol)

radical,anion,electron affinity (kJ/mol)
CC(=O)O[C]1CC(C2CC2)CCC1=O,CC(=O)O[C-]1CC(C2CC2)CCC1=O,173
CC(=O)OC1CC(C2CC2)C[CH]C1=O,CC(=O)OC1CC(C2CC2)C[CH-]C1=O,181
[CH2]C(=O)OC1CC(C2CC2)CCC1=O,[CH2-]C(=O)OC1CC(C2CC2)CCC1=O,211